Calculated vibrations (isolated molecules, harmonic):

Nc1cc(S(=O)(=O)Nc2cccnc2)ccc1[N+](=O)[O-], C11H10N4O4S

Frequencies (harmonic, cm-1): 16, 21, 33, 39, 66, 113, 127, 143, 168, 220, 247, 256, 278, 302, 319, 375, 382, 414, 433, 453, 460, 494, 534, 553, 567, 582, 587, 617, 630, 643, 672, 700, 721, 727, 775, 810, 835, 851, 857, 886, 903, 931, 954, 973, 987, 1006, 1041, 1046, 1062, 1115, 1126, 1134, 1175, 1206, 1213, 1254, 1281, 1291, 1304, 1335, 1355, 1386, 1393, 1436, 1465, 1481, 1515, 1517, 1562, 1620, 1628, 1628, 1637, 1673, 3150, 3183, 3195, 3207, 3220, 3224, 3238, 3560, 3604, 3748
Zero-point energy: 135.6 kcal/mol
Entropy at 298.15 K (vibrations below 60 cm^-1 counted as 60): 560.0 J/(mol K)
Rotational constants (GHz): 0.465, 0.233, 0.186

Nc1cc(S(=O)(=O)c2cc(Br)cc(C(F)(F)F)c2Cl)on1, C10H5BrClF3N2O3S

Frequencies (harmonic, cm-1): 18, 29, 35, 51, 70, 113, 114, 127, 139, 155, 199, 214, 247, 264, 266, 271, 290, 310, 327, 346, 370, 379, 388, 448, 499, 515, 538, 557, 577, 608, 618, 630, 651, 661, 708, 714, 729, 750, 821, 826, 841, 923, 933, 950, 982, 1013, 1068, 1116, 1142, 1146, 1153, 1193, 1203, 1210, 1230, 1287, 1290, 1333, 1406, 1431, 1456, 1489, 1529, 1604, 1622, 1633, 1668, 3223, 3234, 3286, 3572, 3680
Zero-point energy: 95.0 kcal/mol
Entropy at 298.15 K (vibrations below 60 cm^-1 counted as 60): 602.1 J/(mol K)
Rotational constants (GHz): 0.264, 0.150, 0.114

Nc1cc(S(=O)(=O)c2ccncn2)c2ccc(CO)cc2c1, C15H13N3O3S

Frequencies (harmonic, cm-1): 22, 30, 41, 53, 92, 106, 129, 146, 171, 179, 230, 233, 256, 274, 276, 292, 299, 306, 341, 358, 380, 416, 444, 460, 472, 518, 527, 558, 570, 591, 605, 628, 649, 670, 680, 722, 760, 771, 784, 803, 822, 864, 868, 912, 914, 920, 979, 984, 990, 1004, 1016, 1022, 1046, 1085, 1087, 1122, 1145, 1165, 1178, 1186, 1197, 1213, 1224, 1227, 1241, 1264, 1270, 1313, 1318, 1372, 1375, 1412, 1416, 1429, 1456, 1474, 1486, 1496, 1515, 1554, 1600, 1607, 1618, 1656, 1672, 1682, 2998, 3031, 3168, 3170, 3185, 3196, 3202, 3204, 3223, 3227, 3571, 3676, 3866
Zero-point energy: 165.8 kcal/mol
Entropy at 298.15 K (vibrations below 60 cm^-1 counted as 60): 588.5 J/(mol K)
Rotational constants (GHz): 0.349, 0.204, 0.158

Nc1cc(S(N)(=O)=O)ccc1OC(F)(F)F, C7H7F3N2O3S

Frequencies (harmonic, cm-1): 23, 35, 49, 69, 122, 153, 173, 188, 242, 261, 278, 340, 346, 384, 397, 428, 452, 462, 499, 513, 546, 556, 569, 584, 623, 633, 642, 681, 704, 750, 809, 844, 883, 892, 920, 961, 967, 1081, 1090, 1120, 1160, 1192, 1222, 1232, 1261, 1295, 1308, 1318, 1348, 1414, 1466, 1543, 1589, 1638, 1641, 1674, 3198, 3218, 3231, 3543, 3579, 3660, 3689
Zero-point energy: 96.8 kcal/mol
Entropy at 298.15 K (vibrations below 60 cm^-1 counted as 60): 511.3 J/(mol K)
Rotational constants (GHz): 1.249, 0.226, 0.210

Nc1cc(S)c(/C=N/O)c2ccc(F)cc12, C11H9FN2OS

Frequencies (harmonic, cm-1): 47, 69, 102, 134, 154, 186, 213, 223, 261, 308, 318, 321, 335, 349, 378, 391, 431, 433, 452, 530, 535, 541, 559, 611, 630, 660, 692, 727, 772, 830, 850, 852, 865, 872, 945, 967, 975, 989, 993, 1078, 1082, 1143, 1172, 1216, 1235, 1276, 1299, 1317, 1373, 1384, 1418, 1423, 1462, 1515, 1559, 1604, 1642, 1666, 1675, 1678, 2659, 3128, 3166, 3208, 3215, 3223, 3564, 3664, 3840
Zero-point energy: 113.5 kcal/mol
Entropy at 298.15 K (vibrations below 60 cm^-1 counted as 60): 493.3 J/(mol K)
Rotational constants (GHz): 0.727, 0.326, 0.226

Nc1cc(S)cc(/N=C\c2ccnnc2)c1, C11H10N4S

Frequencies (harmonic, cm-1): 19, 41, 51, 112, 116, 169, 186, 214, 225, 245, 269, 303, 372, 379, 412, 447, 465, 510, 544, 561, 585, 618, 638, 677, 692, 744, 766, 831, 845, 849, 862, 869, 905, 932, 946, 972, 1005, 1006, 1011, 1015, 1069, 1110, 1128, 1148, 1166, 1170, 1239, 1290, 1314, 1333, 1338, 1374, 1439, 1480, 1483, 1501, 1589, 1624, 1628, 1642, 1669, 1696, 2720, 3109, 3173, 3176, 3187, 3194, 3197, 3220, 3573, 3677
Zero-point energy: 121.6 kcal/mol
Entropy at 298.15 K (vibrations below 60 cm^-1 counted as 60): 499.6 J/(mol K)
Rotational constants (GHz): 0.700, 0.306, 0.266